Bonds broken and formed (computed, isolated molecules, 298.15 K, bond dissociation enthalpies in kcal/mol, from a machine-learned potential, ±0.4 kcal/mol)

C=CN(C)CC + hydrogen sulfide, S -> CCN(C)C=CS + hydrogen, [H][H]
Broken: C-H in C=CN(C)CC 112.8, S-H in hydrogen sulfide, S 90.9
Formed: C-S in CCN(C)C=CS 87.8, H-H in hydrogen, [H][H] 104.1
ΔH = 203.7 - 191.9 = 11.8 kcal/mol